Isomers, computed (gas phase, 298.15 K)

**C7H16FN3O2S (±0.2 kcal/mol)**

isomer: enthalpy above the lowest of these (kcal/mol)
C[C@@](N)([C@@H](F)S(C)(=O)=O)[C@H]1CNCN1: 1.1
C[C@@](N)([C@@H]1CNCN1)[C@@H](F)S(C)(=O)=O: 0.7
C[C@@](N)([C@H]1CNCN1)[C@H](F)S(C)(=O)=O: 0.0
C[C@](N)([C@@H](F)S(C)(=O)=O)[C@H]1CNCN1: 0.0

**C7H15NO (±0.19 kcal/mol)**

COC/C(C)=C\N(C)C: 0.6
COC/C(C)=C/N(C)C: 0.0

**C8H12N4O2S2 (±0.7 kcal/mol)**

C1C[C@@]2(Oc3nnon3)SCSC[C@@H]2CN1: 58.6
N[C@@H]1CSC[C@@H]1NS(=O)(=O)c1ccnnc1: 24.8
CCO[C@@H]1CS[C@H](C(=O)Nc2csnn2)N1: 8.6
O=S(=O)(Nc1ccncn1)[C@@H]1CCNCS1: 0.0